Computed positions (Å), relaxed molecules. Atoms in the order of the SMILES, hydrogens last

CC(=O)CC(=O)/C=C/C(C)(C)C

Bonds of each atom but hydrogen, with their lengths:
C1: C2 1.51, H13 1.08, H14 1.09, H15 1.08
C2: C1 1.51, O3 1.21, C4 1.52
O3: C2 1.21
C4: C2 1.52, C5 1.52, H16 1.09, H17 1.09
C5: C4 1.52, O6 1.21, C7 1.47
O6: C5 1.21
C7: C5 1.47, C8 1.34, H18 1.07
C8: C7 1.34, C9 1.50, H19 1.08
C9: C8 1.50, C10 1.52, C11 1.53, C12 1.53
C10: C9 1.52, H20 1.09, H21 1.09, H22 1.09
C11: C9 1.53, H23 1.09, H24 1.09, H25 1.09
C12: C9 1.53, H26 1.09, H27 1.09, H28 1.09

Double bonds: C2=O3, C5=O6, C7=C8

C7=C8 E: C5 and C9 on opposite sides

atom x y z
C1 2.22 2.85 -1.80
C2 1.05 1.90 -1.88
O3 1.11 0.84 -2.47
C4 -0.21 2.34 -1.16
C5 -0.05 2.16 0.34
O6 0.29 3.10 1.03
C7 -0.26 0.83 0.94
C8 -0.48 -0.28 0.22
C9 -0.63 -1.68 0.75
C10 -0.56 -1.74 2.27
C11 0.48 -2.53 0.14
C12 -1.99 -2.21 0.28
H13 3.12 2.36 -2.15
H14 2.01 3.71 -2.44
H15 2.34 3.22 -0.79
H16 -1.05 1.76 -1.55
H17 -0.38 3.40 -1.33
H18 -0.17 0.81 2.01
H19 -0.53 -0.21 -0.86
H20 -0.68 -2.77 2.60
H21 0.40 -1.38 2.64
H22 -1.35 -1.15 2.73
H23 0.36 -3.57 0.45
H24 1.46 -2.19 0.47
H25 0.46 -2.49 -0.95
H26 -2.07 -2.18 -0.81
H27 -2.81 -1.63 0.70
H28 -2.11 -3.25 0.59

O=C[C@H]1C[C@H]1O

Bonds of each atom but hydrogen, with their lengths:
O1: C2 1.22
C2: O1 1.22, C3 1.46, H7 1.10
C3: C2 1.46, C4 1.53, C5 1.54, H8 1.08
C4: C3 1.53, C5 1.47, H9 1.08, H10 1.08
C5: C3 1.54, C4 1.47, O6 1.38, H11 1.08
O6: C5 1.38, H12 0.97

Double bond: O1=C2

atom x y z
O1 1.30 -0.60 1.44
C2 0.27 -1.11 1.04
C3 -0.62 -0.49 0.06
C4 -0.67 1.04 0.03
C5 0.07 0.35 -1.03
O6 1.45 0.39 -1.12
H7 -0.02 -2.11 1.40
H8 -1.51 -1.04 -0.20
H9 -1.63 1.48 -0.19
H10 -0.08 1.52 0.80
H11 -0.38 0.28 -2.01
H12 1.80 0.30 -0.22